## Computed electron affinities of radicals (isolated molecules, 298.15 K, ±2 kJ/mol)

radical	anion	electron affinity (kJ/mol)
[CH2]S(=O)[SiH2]CC(F)F	[CH2-]S(=O)[SiH2]CC(F)F	220.1
CSC[C](CCC=O)S(C)(=O)=O	CSC[C-](CCC=O)S(C)(=O)=O	223.0
[CH2]S(=O)(=O)C(CCC=O)CSC	[CH2-]S(=O)(=O)C(CCC=O)CSC	249.5
[C]#CCC(C)(C)CC	[C-]#CCC(C)(C)CC	285.4